Enthalpies of isomers, computed (gas phase, 298.15 K, ±4 kJ/mol)

C18H24N4OS:

isomer	ΔH relative to the lowest isomer listed (kJ/mol)
O=C(Nc1nsc2cc3c(cc12)CCCCN3)[C@H]1CCCCCN1	0
c1cc2[nH]c(OC[C@]34CCCC[C@]35CCCC[C@H]5CS4)nc2nn1	90
CC(=O)Nc1cnsc1/N=N/C[C@H](C)c1ccccc1C(C)(C)C	144
CCc1cc(CN[C@H]2CCCCOC2)cc(Sc2nccnn2)c1	255

C15H9F3N2O2:

isomer	ΔH relative to the lowest isomer listed (kJ/mol)
O=C(Nc1ccccc1)c1nc2cccc(C(F)(F)F)c2o1	0
FC(F)(F)Oc1ncccc1Oc1cccc2cccnc12	80
C=Cc1c(C#N)cc2cncc(C(F)(F)F)c2c1C(=O)OC	133